## Calculated deprotonation enthalpies of OCCCCCCBr (gas phase, 298.15 K, ±1.9 kJ/mol)

ion formed: atom, deprotonation enthalpy (kJ/mol)
[O-]CCCCCCBr: O, 1542.6